## Calculated geometry (isolated molecules, Å, at the energy minimum)

49
C19H25N3OS
C 1.43 -1.63 0.12
H -2.43 -1.03 1.77
H 0.72 -2.89 2.60
C -1.46 -1.50 1.63
C 0.28 -3.68 0.65
C -1.41 -2.85 2.34
C -0.05 -3.50 2.14
H -4.24 6.26 -2.15
O 0.73 0.62 -0.18
H -0.37 -4.45 0.23
H -1.15 1.44 0.99
H -1.60 -2.73 3.41
N -3.65 5.54 -1.78
N 3.02 0.15 -0.21
C 2.53 -2.61 -0.27
H 4.68 -2.81 -0.16
H 0.14 -2.65 -1.22
C 4.10 -0.77 -0.57
H -0.00 -4.48 2.63
C 0.13 -2.38 -0.16
H -2.20 -3.50 1.95
H 0.94 1.65 -1.97
H -0.71 -0.83 2.06
H -1.25 -0.74 -0.38
H -4.88 4.95 -0.13
C 3.90 -2.11 0.13
C -1.95 4.16 -1.52
C -1.44 2.23 0.32
N -0.78 3.48 -1.66
H 5.04 -0.32 -0.26
H -2.05 5.67 -3.19
C -1.20 -1.69 0.14
H 4.16 -0.95 -1.65
C -2.91 3.91 -0.48
H 1.61 -0.45 -1.69
S 2.02 -4.21 0.43
H 1.52 -1.41 1.19
C -3.96 4.79 -0.67
H 3.94 -1.98 1.21
H -2.00 -2.32 -0.27
C -2.45 5.19 -2.31
C -2.62 2.90 0.46
H 2.51 -2.72 -1.36
C 0.76 1.83 -0.91
C 1.69 -0.31 -0.59
H 1.56 2.48 -0.53
C -0.55 2.55 -0.76
H 3.20 1.05 -0.65
H -3.30 2.66 1.27
SMILES: c1cc2c[nH]cc2nc1CO[C@H]1NCC[C@H]2S[C@H]3CCCC[C@H]3[C@@H]21

49
C19H25N3OS
H -6.40 3.58 0.88
C 2.20 -1.40 -0.24
H -1.03 0.71 -2.40
H -4.96 -1.26 0.92
H 5.33 -1.63 1.28
O -0.30 -0.54 -0.91
C -0.71 0.99 1.60
C -4.68 3.05 -0.20
H 4.53 -0.14 0.82
H -0.33 -1.14 1.55
C 5.10 -1.36 -0.86
S 2.51 -1.50 2.39
H 5.23 -2.42 -1.09
C 1.52 -0.10 1.77
H 0.84 1.08 -1.38
H -2.91 -1.80 -0.37
H 6.07 -0.89 -0.98
C -2.60 0.24 -1.05
H 1.88 0.81 2.25
C 3.25 -1.87 0.77
C 4.61 -1.20 0.57
C -4.86 0.85 0.38
H -1.54 -1.00 -2.43
N -2.96 1.50 -1.07
H -4.43 4.02 -0.59
C 2.72 -1.43 -1.68
H -0.63 1.77 2.37
C -5.90 1.54 0.97
H 1.98 -0.98 -2.34
H 2.55 0.71 0.07
N -0.12 1.51 0.37
C -4.43 -0.50 0.38
H 2.81 -2.48 -1.98
C 1.75 -0.02 0.25
H -1.77 0.75 1.48
C -3.30 -0.79 -0.33
H -0.13 -0.41 3.14
H -6.71 1.22 1.60
N -5.77 2.85 0.60
C 4.08 -0.76 -1.84
C 0.04 -0.26 2.07
C -4.08 1.81 -0.36
H -0.80 2.05 -0.15
C 0.52 0.55 -0.48
H 4.00 0.31 -1.66
H 3.37 -2.95 0.71
H 1.34 -2.06 -0.16
H 4.43 -0.88 -2.87
C -1.34 -0.14 -1.79
SMILES: c1cc2c[nH]cc2nc1CO[C@H]1NCC[C@H]2S[C@@H]3CCCC[C@@H]3[C@H]21

21
C6H12BrNO
C -1.99 -0.44 -0.55
H 1.76 -1.16 1.16
H 0.54 -0.55 -1.57
H -3.10 -1.95 -1.09
C -0.67 -0.27 0.18
H 1.25 2.44 1.19
O -2.28 -1.83 -0.62
H -1.90 -0.02 -1.55
Br 2.50 1.58 -1.23
C 1.80 -0.70 0.16
H 0.95 0.94 2.07
H -0.78 -0.74 1.17
N 2.12 0.71 0.43
C 0.99 1.39 1.07
C -0.36 1.21 0.38
H 0.30 -2.02 -0.64
H 2.64 -1.14 -0.38
H -1.13 1.69 0.98
C 0.48 -0.95 -0.56
H -2.78 0.09 -0.02
H -0.33 1.72 -0.59
SMILES: OCC1CCN(Br)CC1

17
C6H5NO4S
S 0.59 0.67 -2.03
O 4.24 -0.90 0.24
O -1.95 -1.22 -0.45
H 1.92 -0.57 2.10
C -3.56 0.43 0.28
H -3.84 1.26 -0.36
H -3.48 0.81 1.30
H -4.29 -0.36 0.23
N 0.82 0.11 0.46
O 2.85 -0.82 1.98
O -1.29 0.92 -0.14
C 3.15 -0.66 0.69
C -2.23 -0.11 -0.14
C 2.03 -0.15 -0.14
C 2.10 0.10 -1.48
C -0.02 0.54 -0.43
H 2.96 -0.03 -2.12
SMILES: CC(=O)Oc1nc(C(=O)O)cs1

22
C7H11NO2S
H -2.32 -3.29 2.81
C -1.59 -2.75 2.25
C 1.06 -0.54 -1.22
C 0.81 0.67 -0.28
C 0.16 -1.64 -0.67
H -1.39 3.13 0.19
N -0.41 3.04 0.00
C -0.76 -2.14 1.62
C 0.05 0.13 0.94
H -1.01 0.36 0.86
C 0.22 -1.40 0.84
H -0.87 -1.50 -1.01
H 0.86 -0.30 -2.26
H 0.02 3.92 -0.26
H 0.48 -2.64 -0.95
H 1.73 1.18 -0.01
O 0.72 2.48 -2.14
S -0.13 1.90 -1.15
H 0.42 0.54 1.88
O -1.39 1.33 -1.51
H 1.22 -1.67 1.20
H 2.11 -0.83 -1.14
SMILES: C#C[C@H]1CC[C@@H](S(N)(=O)=O)C1

19
C4H12N2O
H -2.05 -0.30 0.34
H -2.72 1.71 -0.90
N -0.81 2.46 -1.29
C -1.33 0.51 0.19
H 2.15 -1.85 1.65
O -0.04 -0.02 -0.01
H 2.55 -2.63 -0.59
H -1.34 1.14 1.10
C 1.77 -1.32 0.77
N 1.64 -2.27 -0.33
H 1.27 -1.79 -1.14
H 2.45 -0.49 0.57
H -0.29 -1.58 1.32
H 0.47 -0.11 1.99
C -1.70 1.34 -1.02
H -0.87 3.13 -0.54
H -1.70 0.69 -1.90
C 0.41 -0.76 1.11
H 0.14 2.13 -1.32
SMILES: NCCOCCN